Heats of reaction (computed, isolated molecules, 298.15 K, ±0.7 kcal/mol)

reaction,type,ΔH (kcal/mol),ΔG (kcal/mol)
O=C1CC(O)CN1S = O=C1CC(=O)N(S)C1 + [H][H],loss of hydrogen from the alcohol,17.0,7.5
O=C1CC(O)CN1S = O=C1C=CCN1S + O,loss of water,7.1,-4.1
O=C1CC(O)CN1S + ClCl = O=C1C(Cl)C(O)CN1S + Cl,chlorination of a saturated carbon,-25.7,-25.3
O=C1CC(O)CN1S = O=C1CC=CN1S + O,loss of water,10.6,-1.4
O=C1CC(O)CN1S + ClCl = O=C1CC(O)(Cl)CN1S + Cl,chlorination of a saturated carbon,-30.8,-30.6
O=C1CC(O)CN1c1ccccc1 = O=C1C=CCN1c1ccccc1 + O,loss of water,7.0,-4.2
O=C1CC(O)CN1c1ccccc1 = O=C1CC=CN1c1ccccc1 + O,loss of water,9.4,-1.9
O=C1CC(O)CN1c1ccccc1 + ClCl = O=C1C(Cl)C(O)CN1c1ccccc1 + Cl,chlorination of a saturated carbon,-27.5,-26.5
O=C1CC(O)CN1c1ccccc1 + ClCl = O=C1CC(O)CN1c1cccc(Cl)c1 + Cl,chlorination of the aromatic ring,-29.4,-28.8
O=C1CC(O)CN1c1ccccc1 + O[N+](=O)[O-] = O=C1CC(O)CN1c1ccccc1[N+](=O)[O-] + O,nitration of the aromatic ring with nitric acid,-27.1,-25.0
O=C1CC(O)CN1c1ccccc1 = O=C1CC(=O)N(c2ccccc2)C1 + [H][H],loss of hydrogen from the alcohol,15.8,6.8
O=C1CC(O)CN1c1ccccc1 + O[N+](=O)[O-] = O=C1CC(O)CN1c1ccc([N+](=O)[O-])cc1 + O,nitration of the aromatic ring with nitric acid,-30.9,-29.4
O=C1CC(O)CN1c1ccccc1 + ClCl = O=C1CC(O)C(Cl)N1c1ccccc1 + Cl,chlorination of a saturated carbon,-32.5,-31.4
O=C1CC(S)CN1 + ClCl = O=C1CC(S)(Cl)CN1 + Cl,chlorination of a saturated carbon,-27.9,-27.2
O=C1CC(S)CN1 + ClCl = O=C1NCC(S)C1Cl + Cl,chlorination of a saturated carbon,-27.0,-26.3
O=C1CC(S)CN1C1CC1 + [H][H] = CCCN1CC(S)CC1=O,opening of the three-membered ring with hydrogen,-37.9,-30.0
O=C1CC(S)CN1C1CC1 + ClCl = O=C1CC(S)CN1C1(Cl)CC1 + Cl,chlorination of a saturated carbon,-30.5,-29.6
O=C1CC(S)CN1C1CC1 + ClCl = O=C1CC(S)CN1C1CC1Cl + Cl,chlorination of a saturated carbon,-27.5,-27.0
O=C1CC(S)CN1C1CC1 + [H][H] = CC(C)N1CC(S)CC1=O,opening of the three-membered ring with hydrogen,-39.8,-31.8
O=C1CC(S)CN1Cc1ccccc1 + ClCl = O=C1CC(S)(Cl)CN1Cc1ccccc1 + Cl,chlorination of a saturated carbon,-27.9,-27.1
O=C1CC(S)CN1Cc1ccccc1 + ClCl = O=C1CC(S)CN1Cc1ccccc1Cl + Cl,chlorination of the aromatic ring,-29.4,-28.7
O=C1CC(S)CN1Cc1ccccc1 + ClCl = O=C1CC(S)CN1C(Cl)c1ccccc1 + Cl,chlorination of a saturated carbon,-29.7,-29.1
O=C1CC(S)CN1Cc1ccccc1 + O[N+](=O)[O-] = O=C1CC(S)CN1Cc1ccccc1[N+](=O)[O-] + O,nitration of the aromatic ring with nitric acid,-27.2,-25.6
O=C1CC(S)CN1Cc1ccccc1 + ClCl = O=C1CC(S)CN1Cc1ccc(Cl)cc1 + Cl,chlorination of the aromatic ring,-29.1,-28.6
O=C1CC(S)CN1Cc1ccccc1 + C = CN1CC(S)CC1=O + Cc1ccccc1,exchange of groups with methane,5.0,1.2
O=C1CC(S)CN1Cc1ccccc1 + O[N+](=O)[O-] = O=C1CC(S)CN1Cc1ccc([N+](=O)[O-])cc1 + O,nitration of the aromatic ring with nitric acid,-30.0,-28.6
O=C1CC(S)CN1Cl + ClCl = O=C1C(Cl)C(S)CN1Cl + Cl,chlorination of a saturated carbon,-26.1,-25.5
O=C1CC(S)CN1Cl + ClCl = O=C1CC(S)C(Cl)N1Cl + Cl,chlorination of a saturated carbon,-31.0,-30.0
O=C1CC(S)CN1S + ClCl = O=C1CC(S)C(Cl)N1S + Cl,chlorination of a saturated carbon,-32.4,-31.3
O=C1CC(S)CN1S + ClCl = O=C1C(Cl)C(S)CN1S + Cl,chlorination of a saturated carbon,-26.8,-26.1
O=C1CC(S)CN1[N+](=O)[O-] + ClCl = O=C1C(Cl)C(S)CN1[N+](=O)[O-] + Cl,chlorination of a saturated carbon,-25.6,-25.0
O=C1CC(S)CN1[N+](=O)[O-] + ClCl = O=C1CC(S)(Cl)CN1[N+](=O)[O-] + Cl,chlorination of a saturated carbon,-27.0,-26.4